Isomers, calculated (gas phase, 298.15 K)

C3H8BFO2S (±1.5 kJ/mol):

{"isomer": "CS[C@@H](F)CB(O)O", "relative_enthalpy_kj_per_mol": 0.0}
{"isomer": "OB(O)CSCCF", "relative_enthalpy_kj_per_mol": 19.7}
{"isomer": "CS(=O)(=O)BCCF", "relative_enthalpy_kj_per_mol": 409.6}

C6H7FO4 (±0.9 kJ/mol):

{"isomer": "O=C(O)C(=O)/C=C/[C@@H](O)CF", "relative_enthalpy_kj_per_mol": 0.0}
{"isomer": "O=C(O)C(=O)/C=C\\[C@@H](O)CF", "relative_enthalpy_kj_per_mol": 5.2}

C11H9N (±2 kJ/mol):

{"isomer": "c1ccc(-c2ccncc2)cc1", "relative_enthalpy_kj_per_mol": 0.0}
{"isomer": "c1ccc(-c2cccnc2)cc1", "relative_enthalpy_kj_per_mol": 1.9}
{"isomer": "C=Cc1cccc(/C=C/C#N)c1", "relative_enthalpy_kj_per_mol": 109.2}
{"isomer": "CC#Cc1c[nH]c2ccccc12", "relative_enthalpy_kj_per_mol": 120.6}
{"isomer": "C#CCc1c[nH]c2ccccc12", "relative_enthalpy_kj_per_mol": 152.9}
{"isomer": "C#Cc1cccc(CCC#N)c1", "relative_enthalpy_kj_per_mol": 171.3}
{"isomer": "C#CCCc1cccc(C#N)c1", "relative_enthalpy_kj_per_mol": 177.8}
{"isomer": "C#C[C@@H](CC#N)c1ccccc1", "relative_enthalpy_kj_per_mol": 189.0}
{"isomer": "C#CC[C@@H](C#N)c1ccccc1", "relative_enthalpy_kj_per_mol": 190.7}
{"isomer": "CC#C[C@@H](C#N)c1ccccc1", "relative_enthalpy_kj_per_mol": 192.6}
{"isomer": "CC#Cc1cccnc1C#CC", "relative_enthalpy_kj_per_mol": 302.4}
{"isomer": "C#CCNc1cccc(C#C)c1", "relative_enthalpy_kj_per_mol": 350.0}

C14H12N2O4 (±4 kJ/mol):

{"isomer": "COC(=O)c1oc(Oc2ccc[nH]2)c2c(C)ccnc12", "relative_enthalpy_kj_per_mol": 0.0}
{"isomer": "CO[C@@]1(Oc2c(C)cnc3ccc(OC#N)cc23)CO1", "relative_enthalpy_kj_per_mol": 109.5}

C10H11F3O (±1 kJ/mol):

{"isomer": "FC(F)(F)[C@@H]1CC[C@@H](c2ccco2)C1", "relative_enthalpy_kj_per_mol": 0.0}
{"isomer": "FC(F)(F)[C@@H]1CC[C@H](c2ccco2)C1", "relative_enthalpy_kj_per_mol": 1.4}

C11H23N2OP (±1 kJ/mol):

{"isomer": "CP(C)[C@@H]1CCN[C@]2(CCN)CCO[C@H]12", "relative_enthalpy_kj_per_mol": 0.0}
{"isomer": "CP(C)[C@@H]1CCN[C@@]2(CCN)CCO[C@@H]12", "relative_enthalpy_kj_per_mol": 3.3}
{"isomer": "CP(C)[C@@H]1CCN[C@]2(CCN)CCO[C@@H]12", "relative_enthalpy_kj_per_mol": 17.5}
{"isomer": "CP(C)[C@@H]1CCN[C@@]2(CCN)CCO[C@H]12", "relative_enthalpy_kj_per_mol": 38.2}

C15H24N2O4S (±4 kJ/mol):

{"isomer": "NS(=O)(=O)c1cccc(CCC[C@@H]2C[C@H](CCO)OCN2)c1", "relative_enthalpy_kj_per_mol": 0.0}
{"isomer": "CC(=O)[C@@H]1C[C@@]2(C(=O)O[C@@H]3CCOC3)NCC[C@]2(S)CCN1", "relative_enthalpy_kj_per_mol": 36.6}
{"isomer": "O=C(N[C@@]12CCOC[C@@H]1CCN2)[C@@H]1COCC[C@@H]2CS[C@@]21O", "relative_enthalpy_kj_per_mol": 61.7}
{"isomer": "CC(=O)N[C@@H]1O[C@@H](OC[C@H]2SCC[C@@H]3CC[C@@H]32)C[C@@H]1/C=N\\O", "relative_enthalpy_kj_per_mol": 192.9}
{"isomer": "C#C[C@@H]1N[C@@]23COC[C@@H](OCC)[C@@]2(NC)C[C@H](OC)O[C@H]3S1", "relative_enthalpy_kj_per_mol": 335.2}

C5H8ClNO (±1.5 kJ/mol):

{"isomer": "NC(=O)[C@@H]1CC[C@H]1Cl", "relative_enthalpy_kj_per_mol": 0.0}
{"isomer": "O/N=C(\\Cl)CC1CC1", "relative_enthalpy_kj_per_mol": 229.3}